Proton affinities (computed, isolated molecules, 298.15 K, from a machine-learned potential, ±0.5 kcal/mol)

**O=S(=O)(Nc1ccccc1C(F)F)c1c[nH]cn1**

ion formed	atom	proton affinity (kcal/mol)
O=S(=O)(Nc1ccccc1C(F)F)c1c[nH]c[nH+]1	N	221.5
O=S(=[OH+])(Nc1ccccc1C(F)F)c1c[nH]cn1	O	203.2

**CCc1cc(SC)ccc1C=NO**

ion formed	atom	proton affinity (kcal/mol)
CCc1cc(SC)ccc1C=[NH+]O	N	216.1
CCc1cc([SH+]C)ccc1C=NO	S	202.8
CCc1cc(SC)ccc1C=N[OH2+]	O	187.5

**C=COC(=O)CCC#N**

ion formed	atom	proton affinity (kcal/mol)
C=COC(=O)CCC#[NH+]	N	193.1
C=COC(=[OH+])CCC#N	O	191.9
C=C[OH+]C(=O)CCC#N	O	175.1

**CN(C)CC(=N)O**

ion formed	atom	proton affinity (kcal/mol)
C[NH+](C)CC(=N)O	N	223.1

**CCOCC(=O)c1cnc(C#N)nc1OC(CC)CO**

ion formed	atom	proton affinity (kcal/mol)
CCOCC(=O)c1c[nH+]c(C#N)nc1OC(CC)CO	N	210.8
CCOCC(=O)c1cnc(C#N)[nH+]c1OC(CC)CO	N	210.0
CC[OH+]CC(=O)c1cnc(C#N)nc1OC(CC)CO	O	203.2
CCOCC(=[OH+])c1cnc(C#N)nc1OC(CC)CO	O	202.6
CCOCC(=O)c1cnc(C#[NH+])nc1OC(CC)CO	N	186.7

**C=Cc1cc(C#N)[nH]n1**

ion formed	atom	proton affinity (kcal/mol)
C=Cc1cc(C#N)[nH][nH+]1	N	203.4
C=Cc1cc(C#[NH+])[nH]n1	N	186.1

**CS(=O)(=O)CSSCc1ccc(Cl)cc1**

ion formed	atom	proton affinity (kcal/mol)
CS(=O)(=[OH+])CSSCc1ccc(Cl)cc1	O	197.6
CS(=O)(=O)CS[SH+]Cc1ccc(Cl)cc1	S	196.4
CS(=O)(=O)C[SH+]SCc1ccc(Cl)cc1	S	189.9

**NC(=S)Nc1ccncc1**

ion formed	atom	proton affinity (kcal/mol)
NC(=S)Nc1cc[nH+]cc1	N	228.4
NC(=[SH+])Nc1ccncc1	S	214.3

**Cc1nc(S(C)(=O)=O)co1**

ion formed	atom	proton affinity (kcal/mol)
Cc1[nH+]c(S(C)(=O)=O)co1	N	208.2
Cc1nc(S(C)(=O)=[OH+])co1	O	196.1

**COc1[nH]c(CO)nc1F**

ion formed	atom	proton affinity (kcal/mol)
COc1[nH]c(CO)[nH+]c1F	N	223.3
C[OH+]c1[nH]c(CO)nc1F	O	179.7

**CC(=O)NC=Cc1ccccc1**

ion formed	atom	proton affinity (kcal/mol)
CC(=[OH+])NC=Cc1ccccc1	O	213.8

**CCC1CCC(O)CC1**

ion formed	atom	proton affinity (kcal/mol)
CCC1CCC([OH2+])CC1	O	193.9